# Enthalpies of isomers, computed (gas phase, 298.15 K, ±1.1 kJ/mol)

## C8H10O4

isomer	ΔH relative to the lowest isomer listed (kJ/mol)
O=C[C@H](O)[C@@H](O)Cc1ccco1	0.0
O=C[C@H](O)[C@H](O)Cc1ccco1	1.3

## C16H26N2OS

isomer	ΔH relative to the lowest isomer listed (kJ/mol)
c1ncc(NC[C@H]2CCSC[C@@H]3CCCCC[C@H]3C2)o1	0.0
c1ncc(NC[C@H]2CCSC[C@@H]3CCCCC[C@@H]3C2)o1	0.1
c1ncc(NC[C@H]2CCSC[C@H]3CCCCC[C@@H]3C2)o1	1.5
c1ncc(NC[C@H]2CCSC[C@H]3CCCCC[C@H]3C2)o1	6.8

## C14H16O

isomer	ΔH relative to the lowest isomer listed (kJ/mol)
Cc1ccc([C@H](C=O)/C=C/C2CC2)cc1	0.0
Cc1ccc([C@H](C=O)/C=C\C2CC2)cc1	1.7

## C14H25N3O4S

isomer	ΔH relative to the lowest isomer listed (kJ/mol)
C[C@H]1CCC[C@H]2OC[C@@](/C=N/O)(S(=O)(=O)[C@@H]3C[C@H](NN)C3)[C@H]12	0.0
C[C@H]1CCC[C@H]2OC[C@](/C=N/O)(S(=O)(=O)[C@@H]3C[C@H](NN)C3)[C@@H]12	10.9
C[C@H]1CCC[C@H]2OC[C@](/C=N\O)(S(=O)(=O)[C@@H]3C[C@@H](NN)C3)[C@@H]12	16.9
C[C@H]1CCC[C@H]2OC[C@](/C=N/O)(S(=O)(=O)[C@@H]3C[C@@H](NN)C3)[C@H]12	17.6

## C9H13NO

isomer	ΔH relative to the lowest isomer listed (kJ/mol)
NC(=O)/C=C/[C@H]1C[C@H]1C1CC1	0.0
NC(=O)/C=C\[C@H]1C[C@@H]1C1CC1	1.2
NC(=O)/C=C/[C@H]1C[C@@H]1C1CC1	3.1
NC(=O)/C=C\[C@H]1C[C@H]1C1CC1	7.2

## C13H17FOS

isomer	ΔH relative to the lowest isomer listed (kJ/mol)
C[S@](=O)[C@@H]1CC[C@@H](c2ccc(F)cc2)CC1	0.0
C[S@](=O)[C@@H]1CC[C@H](c2ccc(F)cc2)CC1	2.7